Heats of reaction, calculated (isolated molecules, 298.15 K, ±0.6 kcal/mol)

reaction: type; reaction enthalpy (kcal/mol); Gibbs energy of reaction (kcal/mol)
C=CCSCC(C)C + C ⇌ C=CCSCCC + CC: exchange of groups with methane; 4.6; 3.2
CC(=O)C1CCC(S)C1 + C ⇌ CC + O=CC1CCC(S)C1: exchange of groups with methane; 9.8; 9.2
CSCC(O)C(O)O + C ⇌ CC(O)O + CSCCO: exchange of groups with methane; 6.4; 4.0